Effects of one substituent, calculated (isolated molecules, 298.15 K, ±0.5 kcal/mol)

Bond dissociation enthalpy:

{"substituent": "dimethylamino", "molecule": "CN(C)c1cncc(N(C)C)c1", "product": "CN(C)c1[c]ncc(N(C)C)c1 + [H]", "bond_dissociation_enthalpy_kcal_per_mol": 105.2}
{"substituent": "carbamoyl", "molecule": "CN(C)c1cncc(C(N)=O)c1", "product": "CN(C)c1cn[c]c(C(N)=O)c1 + [H]", "bond_dissociation_enthalpy_kcal_per_mol": 105.7}
{"substituent": "tert-butyl", "molecule": "CN(C)c1cncc(C(C)(C)C)c1", "product": "CN(C)c1cn[c]c(C(C)(C)C)c1 + [H]", "bond_dissociation_enthalpy_kcal_per_mol": 106.3}
{"substituent": "methylthio", "molecule": "CSc1cncc(N(C)C)c1", "product": "CSc1[c]ncc(N(C)C)c1 + [H]", "bond_dissociation_enthalpy_kcal_per_mol": 106.5}
{"substituent": "cyclopropyl", "molecule": "CN(C)c1cncc(C2CC2)c1", "product": "CN(C)c1cn[c]c(C2CC2)c1 + [H]", "bond_dissociation_enthalpy_kcal_per_mol": 107.0}
{"substituent": "acetyl", "molecule": "CC(=O)c1cncc(N(C)C)c1", "product": "CC(=O)c1[c]ncc(N(C)C)c1 + [H]", "bond_dissociation_enthalpy_kcal_per_mol": 107.2}
{"substituent": "vinyl", "molecule": "C=Cc1cncc(N(C)C)c1", "product": "C=Cc1[c]ncc(N(C)C)c1 + [H]", "bond_dissociation_enthalpy_kcal_per_mol": 107.3}
{"substituent": "isopropyl", "molecule": "CC(C)c1cncc(N(C)C)c1", "product": "CC(C)c1[c]ncc(N(C)C)c1 + [H]", "bond_dissociation_enthalpy_kcal_per_mol": 107.3}
{"substituent": "amino", "molecule": "CN(C)c1cncc(N)c1", "product": "CN(C)c1cn[c]c(N)c1 + [H]", "bond_dissociation_enthalpy_kcal_per_mol": 107.3}
{"substituent": "aminomethyl", "molecule": "CN(C)c1cncc(CN)c1", "product": "CN(C)c1cn[c]c(CN)c1 + [H]", "bond_dissociation_enthalpy_kcal_per_mol": 107.7}
{"substituent": "benzyl", "molecule": "CN(C)c1cncc(Cc2ccccc2)c1", "product": "CN(C)c1cn[c]c(Cc2ccccc2)c1 + [H]", "bond_dissociation_enthalpy_kcal_per_mol": 107.7}
{"substituent": "ethyl", "molecule": "CCc1cncc(N(C)C)c1", "product": "CCc1[c]ncc(N(C)C)c1 + [H]", "bond_dissociation_enthalpy_kcal_per_mol": 107.8}
{"substituent": "methyl", "molecule": "Cc1cncc(N(C)C)c1", "product": "Cc1[c]ncc(N(C)C)c1 + [H]", "bond_dissociation_enthalpy_kcal_per_mol": 107.8}
{"substituent": "hydroxymethyl", "molecule": "CN(C)c1cncc(CO)c1", "product": "CN(C)c1cn[c]c(CO)c1 + [H]", "bond_dissociation_enthalpy_kcal_per_mol": 108.0}
{"substituent": "H", "molecule": "3-dimethylaminopyridine (CN(C)c1cccnc1)", "product": "CN(C)c1cc[c]nc1 + [H]", "bond_dissociation_enthalpy_kcal_per_mol": 108.3}
{"substituent": "acetoxy", "molecule": "CC(=O)Oc1cncc(N(C)C)c1", "product": "CC(=O)Oc1[c]ncc(N(C)C)c1 + [H]", "bond_dissociation_enthalpy_kcal_per_mol": 109.0}
{"substituent": "trifluoromethyl", "molecule": "CN(C)c1cncc(C(F)(F)F)c1", "product": "CN(C)c1cn[c]c(C(F)(F)F)c1 + [H]", "bond_dissociation_enthalpy_kcal_per_mol": 109.1}
{"substituent": "methoxycarbonyl", "molecule": "COC(=O)c1cncc(N(C)C)c1", "product": "COC(=O)c1[c]ncc(N(C)C)c1 + [H]", "bond_dissociation_enthalpy_kcal_per_mol": 109.1}
{"substituent": "carboxy", "molecule": "CN(C)c1cncc(C(=O)O)c1", "product": "CN(C)c1cn[c]c(C(=O)O)c1 + [H]", "bond_dissociation_enthalpy_kcal_per_mol": 109.3}
{"substituent": "chloro", "molecule": "CN(C)c1cncc(Cl)c1", "product": "CN(C)c1cn[c]c(Cl)c1 + [H]", "bond_dissociation_enthalpy_kcal_per_mol": 109.6}

{"substituent": "isopropyl", "molecule": "C#CCCC(C#N)C(C)C", "product": "C#CC[CH]C(C#N)C(C)C + [H]", "bond_dissociation_enthalpy_kcal_per_mol": 100.7}
{"substituent": "methylthio", "molecule": "C#CCCC(C#N)SC", "product": "C#CC[CH]C(C#N)SC + [H]", "bond_dissociation_enthalpy_kcal_per_mol": 101.3}
{"substituent": "4-aminophenyl", "molecule": "C#CCCC(C#N)c1ccc(N)cc1", "product": "C#CC[CH]C(C#N)c1ccc(N)cc1 + [H]", "bond_dissociation_enthalpy_kcal_per_mol": 101.3}
{"substituent": "4-cyanophenyl", "molecule": "C#CCCC(C#N)c1ccc(C#N)cc1", "product": "C#CC[CH]C(C#N)c1ccc(C#N)cc1 + [H]", "bond_dissociation_enthalpy_kcal_per_mol": 101.4}
{"substituent": "hydroxy", "molecule": "C#CCCC(O)C#N", "product": "C#CC[CH]C(O)C#N + [H]", "bond_dissociation_enthalpy_kcal_per_mol": 101.6}
{"substituent": "H", "molecule": "C#CCCCC#N", "product": "C#CC[CH]CC#N + [H]", "bond_dissociation_enthalpy_kcal_per_mol": 101.8}

Deprotonation enthalpy:

{"substituent": "4-nitrophenyl", "molecule": "NC(C(=O)NCC1CC1)c1ccc([N+](=O)[O-])cc1", "product": "N[C-](C(=O)NCC1CC1)c1ccc([N+](=O)[O-])cc1", "deprotonation_enthalpy_kcal_per_mol": 339.5}
{"substituent": "formyl", "molecule": "NC(C=O)C(=O)NCC1CC1", "product": "N[C-](C=O)C(=O)NCC1CC1", "deprotonation_enthalpy_kcal_per_mol": 339.9}
{"substituent": "carboxy", "molecule": "NC(C(=O)O)C(=O)NCC1CC1", "product": "N[C-](C(=O)O)C(=O)NCC1CC1", "deprotonation_enthalpy_kcal_per_mol": 343.2}
{"substituent": "acetyl", "molecule": "CC(=O)C(N)C(=O)NCC1CC1", "product": "CC(=O)[C-](N)C(=O)NCC1CC1", "deprotonation_enthalpy_kcal_per_mol": 343.6}
{"substituent": "methoxycarbonyl", "molecule": "COC(=O)C(N)C(=O)NCC1CC1", "product": "COC(=O)[C-](N)C(=O)NCC1CC1", "deprotonation_enthalpy_kcal_per_mol": 347.7}
{"substituent": "methylsulfonyl", "molecule": "CS(=O)(=O)C(N)C(=O)NCC1CC1", "product": "CS(=O)(=O)[C-](N)C(=O)NCC1CC1", "deprotonation_enthalpy_kcal_per_mol": 347.8}
{"substituent": "carbamoyl", "molecule": "NC(=O)C(N)C(=O)NCC1CC1", "product": "NC(=O)[C-](N)C(=O)NCC1CC1", "deprotonation_enthalpy_kcal_per_mol": 351.5}
{"substituent": "ethynyl", "molecule": "C#CC(N)C(=O)NCC1CC1", "product": "C#C[C-](N)C(=O)NCC1CC1", "deprotonation_enthalpy_kcal_per_mol": 355.3}
{"substituent": "vinyl", "molecule": "C=CC(N)C(=O)NCC1CC1", "product": "C=C[C-](N)C(=O)NCC1CC1", "deprotonation_enthalpy_kcal_per_mol": 357.5}
{"substituent": "trifluoromethyl", "molecule": "NC(C(=O)NCC1CC1)C(F)(F)F", "product": "N[C-](C(=O)NCC1CC1)C(F)(F)F", "deprotonation_enthalpy_kcal_per_mol": 358.8}
{"substituent": "4-methoxyphenyl", "molecule": "COc1ccc(C(N)C(=O)NCC2CC2)cc1", "product": "COc1ccc([C-](N)C(=O)NCC2CC2)cc1", "deprotonation_enthalpy_kcal_per_mol": 360.6}
{"substituent": "mercapto", "molecule": "NC(S)C(=O)NCC1CC1", "product": "N[C-](S)C(=O)NCC1CC1", "deprotonation_enthalpy_kcal_per_mol": 364.7}
{"substituent": "benzyl", "molecule": "NC(Cc1ccccc1)C(=O)NCC1CC1", "product": "N[C-](Cc1ccccc1)C(=O)NCC1CC1", "deprotonation_enthalpy_kcal_per_mol": 372.0}
{"substituent": "acetoxy", "molecule": "CC(=O)OC(N)C(=O)NCC1CC1", "product": "CC(=O)O[C-](N)C(=O)NCC1CC1", "deprotonation_enthalpy_kcal_per_mol": 372.2}
{"substituent": "tert-butyl", "molecule": "CC(C)(C)C(N)C(=O)NCC1CC1", "product": "CC(C)(C)[C-](N)C(=O)NCC1CC1", "deprotonation_enthalpy_kcal_per_mol": 375.8}
{"substituent": "dimethylamino", "molecule": "CN(C)C(N)C(=O)NCC1CC1", "product": "CN(C)[C-](N)C(=O)NCC1CC1", "deprotonation_enthalpy_kcal_per_mol": 375.9}
{"substituent": "aminomethyl", "molecule": "NCC(N)C(=O)NCC1CC1", "product": "NC[C-](N)C(=O)NCC1CC1", "deprotonation_enthalpy_kcal_per_mol": 376.4}
{"substituent": "isopropyl", "molecule": "CC(C)C(N)C(=O)NCC1CC1", "product": "CC(C)[C-](N)C(=O)NCC1CC1", "deprotonation_enthalpy_kcal_per_mol": 376.4}
{"substituent": "methyl", "molecule": "CC(N)C(=O)NCC1CC1", "product": "C[C-](N)C(=O)NCC1CC1", "deprotonation_enthalpy_kcal_per_mol": 377.7}
{"substituent": "amino", "molecule": "NC(N)C(=O)NCC1CC1", "product": "N[C-](N)C(=O)NCC1CC1", "deprotonation_enthalpy_kcal_per_mol": 378.3}